## Calculated heats of reaction (gas phase, 298.15 K, from a machine-learned potential, ±0.9 kcal/mol)

reaction: heat of reaction (kcal/mol) | Gibbs energy of reaction (kcal/mol)
O=C(OC(F)(F)F)c1nsnc1OC(F)(F)F + methane (C) -> Cc1nsnc1OC(F)(F)F + O=COC(F)(F)F: -0.2 | -3.4
O=C(OC(F)(F)F)c1nsnc1OC(F)(F)F + water (O) -> O=C(O)c1nsnc1OC(F)(F)F + OC(F)(F)F: -8.0 | -10.0